Calculated conformers of C[C@@H]1CCCN(C(=O)Oc2nscc2/N=C/c2ccccc2)C1 (gas phase, atoms numbered as in the SMILES, hydrogens last, machine-learned potential, ±0.1 kcal/mol):

conformer  shape                                                                                                  ΔE (kcal/mol)
1          C5-N6-C7-O8 160°; N6-C7-O9-C10 164°; C7-O9-C10-N11 123°; C13-C14-N15-C16 -52°; N15-C16-C17-C18 -9°     0.00
2          C5-N6-C7-O8 -172°; N6-C7-O9-C10 -173°; C7-O9-C10-N11 -119°; C13-C14-N15-C16 56°; N15-C16-C17-C18 11°   1.52
3          C5-N6-C7-O8 177°; N6-C7-O9-C10 -169°; C7-O9-C10-N11 -121°; C13-C14-N15-C16 47°; N15-C16-C17-C18 -179°  2.19
4          C5-N6-C7-O8 169°; N6-C7-O9-C10 174°; C7-O9-C10-N11 -88°; C13-C14-N15-C16 134°; N15-C16-C17-C18 179°    2.55
5          C5-N6-C7-O8 7°; N6-C7-O9-C10 -174°; C7-O9-C10-N11 -117°; C13-C14-N15-C16 69°; N15-C16-C17-C18 -174°    3.21